# Bond lengths and angles of Nc1ccc(/C=C(/B(O)O)C2CC2)cc1 (computed, isolated molecules, atoms numbered as in the SMILES, hydrogens last)

bond     length (Å)
N1-C2    1.394
C2:C3    1.397
C3:C4    1.386
C4:C5    1.400
C5-C6    1.464
C6=C7    1.351
C7-B8    1.564
B8-O9    1.365
B8-O10   1.368
C7-C11   1.496
C11-C12  1.517
C12-C13  1.502
C5:C14   1.400
C14:C15  1.385
C15:C2   1.396
C13-C11  1.499
N1-H16   1.006
N1-H17   1.006
C3-H18   1.083
C4-H19   1.079
C6-H20   1.086
O9-H21   0.959
O10-H22  0.959
C11-H23  1.085
C12-H24  1.080
C12-H25  1.081
C13-H26  1.080
C13-H27  1.079
C14-H28  1.083
C15-H29  1.082

angle      value (degrees)
N1-C2-C3   120.7
N1-C2-C15  120.7
C3-C2-C15  118.6
C2-C3-C4   120.7
C3-C4-C5   121.3
C4-C5-C6   124.1
C4-C5-C14  117.4
C6-C5-C14  118.5
C5-C6-C7   130.1
C6-C7-B8   117.9
C6-C7-C11  124.2
B8-C7-C11  117.9
C7-B8-O9   120.0
C7-B8-O10  122.1